Distorted molecules, calculated positions (Å), displacements from the relaxed shape (Å), forces (eV/Å, ±0.009) and work on the way back, half of force times distance (eV). Atoms in the order of the SMILES, hydrogens last

CS[C@H]1NC(=O)[C@@H]1c1ccncc1

atom x y z dx dy dz Fx Fy Fz work
C1 2.54 -0.78 -2.37 0.04 0.01 0.00 -0.85 -1.60 -0.53 0.03
S2 1.96 0.88 -2.11 -0.01 -0.03 -0.06 0.67 0.63 0.14 0.02
C3 0.38 0.60 -1.41 0.06 -0.03 0.00 -2.57 1.07 0.47 0.09
N4 -0.61 -0.16 -2.19 -0.01 -0.01 0.05 0.08 1.13 -2.72 0.07
C5 -0.93 -1.12 -1.30 -0.01 -0.06 -0.03 4.70 5.77 1.26 0.22
O6 -1.70 -1.95 -1.25 -0.01 0.03 -0.01 -4.56 -5.37 0.08 0.06
C7 0.08 -0.44 -0.33 0.00 -0.01 -0.04 -0.15 0.15 2.79 0.06
C8 -0.48 0.10 1.05 -0.02 0.02 0.03 1.92 -1.08 -2.12 0.06
C9 0.22 1.09 1.75 0.03 -0.03 0.06 1.05 0.52 -2.81 0.08
C10 -0.32 1.58 2.89 0.01 0.02 -0.01 -1.08 -0.76 0.65 0.02
N11 -1.43 1.09 3.45 -0.01 0.05 -0.03 -0.87 -1.27 -0.27 0.02
C12 -2.04 0.03 2.83 -0.02 -0.01 0.00 1.32 1.37 0.05 0.02
C13 -1.56 -0.50 1.60 0.03 -0.03 -0.01 -2.13 0.25 2.07 0.05
H14 2.78 -1.33 -1.40 0.03 -0.02 0.05 -0.43 0.68 -1.30 0.05
H15 3.45 -0.72 -3.00 0.06 0.00 -0.01 -0.60 -0.06 0.37 0.02
H16 1.68 -1.29 -2.98 -0.05 0.04 -0.06 1.78 0.41 1.19 0.07
H17 -0.04 1.65 -1.11 0.02 0.03 0.04 0.87 -1.67 -0.59 0.03
H18 -0.96 0.00 -3.13 0.03 -0.03 0.02 0.05 0.01 0.08 0.00
H19 0.92 -1.09 -0.16 -0.03 -0.02 -0.03 0.44 -0.28 0.32 0.01
H20 1.07 1.61 1.22 0.00 0.03 -0.05 -0.80 -0.72 0.98 0.04
H21 0.13 2.36 3.42 -0.02 -0.01 -0.01 0.64 1.15 0.68 0.02
H22 -2.93 -0.32 3.35 -0.03 0.05 0.05 0.18 -0.16 -0.34 0.02
H23 -2.16 -1.28 1.17 -0.04 0.00 0.04 0.35 -0.18 -0.45 0.02

Sum of the work: 1.04 eV. Energy above the relaxed shape: 1.04 eV

O=C[SiH2]OCc1ccc(F)cc1

atom x y z dx dy dz Fx Fy Fz work
O1 0.81 1.73 2.65 0.06 -0.21 0.30 -1.48 4.99 -6.85 1.60
C2 0.55 2.63 1.37 0.00 0.00 0.00 1.19 -4.05 5.58 0.00
Si3 1.16 2.12 -0.37 0.00 0.00 0.00 0.14 -0.42 0.58 0.00
O4 2.12 0.81 -0.28 0.00 0.00 0.00 -0.07 0.17 -0.11 0.00
C5 1.79 -0.43 0.33 0.00 0.00 0.00 0.00 -0.07 0.06 0.00
C6 0.39 -0.88 0.01 0.00 0.00 0.00 0.01 0.01 0.00 0.00
C7 0.09 -1.36 -1.27 0.00 0.00 0.00 0.01 0.01 0.00 0.00
C8 -1.21 -1.72 -1.60 0.00 0.00 0.00 -0.04 -0.01 -0.02 0.00
C9 -2.20 -1.59 -0.64 0.00 0.00 0.00 0.02 0.02 0.03 0.00
F10 -3.46 -1.93 -0.96 0.00 0.00 0.00 -0.01 -0.01 -0.01 0.00
C11 -1.94 -1.12 0.63 0.00 0.00 0.00 0.02 -0.02 -0.04 0.00
C12 -0.63 -0.76 0.95 0.00 0.00 0.00 -0.05 -0.02 0.02 0.00
H13 -0.02 3.58 1.50 0.00 0.00 0.00 0.29 -0.71 0.61 0.00
H14 1.97 3.22 -0.91 0.00 0.00 0.00 -0.04 0.02 0.09 0.00
H15 -0.05 1.94 -1.19 0.00 0.00 0.00 -0.02 0.04 0.10 0.00
H16 2.51 -1.15 -0.04 0.00 0.00 0.00 0.00 0.01 -0.02 0.00
H17 1.91 -0.34 1.41 0.00 0.00 0.00 -0.01 0.04 -0.01 0.00
H18 0.87 -1.45 -2.00 0.00 0.00 0.00 0.01 -0.01 -0.01 0.00
H19 -1.46 -2.09 -2.58 0.00 0.00 0.00 0.00 0.00 0.01 0.00
H20 -2.74 -1.04 1.35 0.00 0.00 0.00 0.00 0.00 0.00 0.00
H21 -0.40 -0.39 1.94 0.00 0.00 0.00 0.02 0.02 0.00 0.00

Sum of the work: 1.60 eV. Energy above the relaxed shape: 2.37 eV